Calculated enthalpies of isomers (isolated molecules, 298.15 K)

**C9H10ClN3O4S (±3 kJ/mol)**

isomer                                     ΔH relative to the lowest isomer listed (kJ/mol)
C#C[C@@H](COc1[nH]c(Cl)nc1CC=O)S(N)(=O)=O  210
CS(=O)(=O)c1c(N)ccc(Cl)c1C(=O)N(N)C=O      0

**C8H14 (±0.8 kJ/mol)**

isomer                 ΔH relative to the lowest isomer listed (kJ/mol)
C=C[C@@H]1CCC[C@@H]1C  8
C=C[C@@H]1CCC[C@H]1C   0

**C13H22N2O2S (±1.2 kJ/mol)**

isomer                                                 ΔH relative to the lowest isomer listed (kJ/mol)
NC(=O)[C@@]12C[C@@H](O)CCNC[C@]1(S)C[C@H]1C[C@H]1C2    14
NC(=O)[C@@]12C[C@@H](O)CCNC[C@]1(S)C[C@@H]1C[C@H]1C2   147
NC(=O)[C@@]12C[C@@H](O)CCNC[C@]1(S)C[C@@H]1C[C@@H]1C2  6
NC(=O)[C@@]12C[C@H](O)CCNC[C@@]1(S)C[C@@H]1C[C@@H]1C2  0

**C4H6F2OS (±1.5 kJ/mol)**

isomer         ΔH relative to the lowest isomer listed (kJ/mol)
CSC(=O)CC(F)F  5
CC(=O)SCC(F)F  0
CC(=S)OCC(F)F  64
FC(F)CO/C=C\S  130